Conformers of CC(=O)N[C@H]1C=C[C@@H](C#N)C=C1, computed (isolated molecules, atoms numbered as in the SMILES, hydrogens last, machine-learned potential, ±0.004 eV):

conformer: shape | energy above the lowest (eV)
- 1: C1-C2-N4-C5 172°; C2-N4-C5-C6 148° | 0.000
- 2: C1-C2-N4-C5 14°; C2-N4-C5-C6 91° | 0.162
- 3: C1-C2-N4-C5 176°; C2-N4-C5-C6 -63° | 0.187
- 4: C1-C2-N4-C5 -1°; C2-N4-C5-C6 -64° | 0.207